# Isomers, computed (gas phase, 298.15 K, ±0.8 kJ/mol)

## C7H10F3NO

isomer: ΔH relative to the lowest isomer listed (kJ/mol)
CN(/C=C/[C@H]1CO1)CC(F)(F)F: 0
CN(/C=C\[C@H]1CO1)CC(F)(F)F: 15

## C5H9BO2S

C=CCS/C=C\B(O)O: 0
C=CCS/C=C/B(O)O: 1

## C6H10F3N

NC[C@H]1CC[C@@H]1C(F)(F)F: 0
NC[C@H]1CC[C@H]1C(F)(F)F: 8